## Isomers of C5H9BN6O4 (computed, gas phase, 298.15 K, ±0.3 kcal/mol)

| isomer | enthalpy above the lowest of these (kcal/mol) |
| --- | --- |
| CCNC(=O)OB(O)c1nnnn1/C=N\O | 0.0 |
| CCNC(=O)OB(O)c1nnnn1/C=N/O | 1.4 |